Isomers, calculated (gas phase, 298.15 K, ±1 kcal/mol):

C16H21N3O3

| isomer | ΔH relative to the lowest isomer listed (kcal/mol) |
| --- | --- |
| O=C(N[C@H]1C[C@H]2OC[C@H]3CCCCC[C@@]32O1)c1ccncn1 | 0.0 |
| COC(=O)[C@](NCN)(c1c(C#N)cccc1C(C)=O)C(C)C | 16.1 |
| CNc1c[nH]c(O)c1[C@H](/C=N/O)CCc1cccc(CO)c1 | 52.3 |
| C#C[C@]12CN[C@H](N(C)CO)O[C@H]1[C@H](Oc1ccccc1)CN2 | 75.3 |

C12H18N6O5S

| isomer | ΔH relative to the lowest isomer listed (kcal/mol) |
| --- | --- |
| CCO[C@]1(/C=N/O)[C@H](NC(C)=O)C[C@H](O)[C@H]1NC(=O)c1nnns1 | 0.0 |
| COc1nnc(C(=O)CNS(=O)(=O)[C@H]2CO[C@H]3NC[C@H]3C2)nc1N | 1.0 |